**Tautomeric equilibria, calculated (gas phase, 298.15 K, ±1.4 kJ/mol)**

{"tautomer_a": "C=C(O)C=CCS", "tautomer_b": "CC(=O)C=CCS", "delta_h_a_to_b_kj_per_mol": -42.4, "delta_g_a_to_b_kj_per_mol": -44.4}